Computed bond strengths (gas phase, 298.15 K, machine-learned potential, ±0.5 kcal/mol)

CC#CCC(CN)C1CC1:

bond: radicals formed | bond dissociation enthalpy (kcal/mol)
C-C: [C]#CC + [CH2]C(CN)C1CC1 | 124.8
C-C: methyl radical ([CH3]) + [C]#CCC(CN)C1CC1 | 124.5
C-H: CC#CCC(CN)C1[CH]C1 + hydrogen atom ([H]) | 108.7
C-H: CC#CCC(CN)[C]1CC1 + hydrogen atom ([H]) | 106.2
N-H: CC#CCC(C[NH])C1CC1 + hydrogen atom ([H]) | 98.9
C-C: CC#CC[CH]CN + [CH]1CC1 | 98.7
C-H: CC#CC[C](CN)C1CC1 + hydrogen atom ([H]) | 97.5
C-H: CC#CCC([CH]N)C1CC1 + hydrogen atom ([H]) | 93.2
C-H: [CH2]C#CCC(CN)C1CC1 + hydrogen atom ([H]) | 90.5
C-H: CC#C[CH]C(CN)C1CC1 + hydrogen atom ([H]) | 88.7
C-N: [CH2]C(CC#CC)C1CC1 + amino radical ([NH2]) | 86.0
C-C: CC#CC[CH]C1CC1 + [CH2]N | 81.0
C-C: [CH2]C#CC + NC[CH]C1CC1 | 76.0

O=CC(O)C(O)C(=O)O:

O-H: [O]C(=O)C(O)C(O)C=O + hydrogen atom ([H]) | 112.9
O-H: [O]C(C(=O)O)C(O)C=O + hydrogen atom ([H]) | 112.3
O-H: [O]C(C=O)C(O)C(=O)O + hydrogen atom ([H]) | 111.6
C-O: O=[C]C(O)C(O)C=O + hydroxyl radical ([OH]) | 111.3
C-H: O=[C]C(O)C(O)C(=O)O + hydrogen atom ([H]) | 94.0
C-O: O=CC(O)[CH]C(=O)O + hydroxyl radical ([OH]) | 91.0
C-O: O=C[CH]C(O)C(=O)O + hydroxyl radical ([OH]) | 87.8
C-C: O=CC(O)[CH]O + O=[C]O | 87.7
C-H: O=CC(O)[C](O)C(=O)O + hydrogen atom ([H]) | 85.8
C-C: formyl radical ([CH]=O) + O=C(O)C(O)[CH]O | 80.3
C-H: O=C[C](O)C(O)C(=O)O + hydrogen atom ([H]) | 79.9
C-C: O=C[CH]O + O=C(O)[CH]O | 56.6

C#CCCCC(C)=O:

C-H: [C]#CCCCC(C)=O + hydrogen atom ([H]) | 132.9
C-C: [C]#C + [CH2]CCC(C)=O | 126.1
C-H: C#CC[CH]CC(C)=O + hydrogen atom ([H]) | 100.5
C-H: C#CCCCC([CH2])=O + hydrogen atom ([H]) | 96.5
C-H: C#CCC[CH]C(C)=O + hydrogen atom ([H]) | 92.8
C-H: C#C[CH]CCC(C)=O + hydrogen atom ([H]) | 89.7
C-C: C#CC[CH2] + [CH2]C(C)=O | 85.9
C-C: C#CCCC[C]=O + methyl radical ([CH3]) | 85.0
C-C: C#CCC[CH2] + acetyl radical (C[C]=O) | 84.7
C-C: C#C[CH2] + [CH2]CC(C)=O | 79.5

N#Cc1ccncc1:

C-C: [C]#N + [c]1ccncc1 | 130.8
C-H: N#Cc1[c]cncc1 + hydrogen atom ([H]) | 115.0
C-H: N#Cc1c[c]ncc1 + hydrogen atom ([H]) | 108.1

CC(=O)NC1CC(C)OC1=O:

N-H: CC(=O)[N]C1CC(C)OC1=O + hydrogen atom ([H]) | 108.2
C-H: [CH2]C1CC(NC(C)=O)C(=O)O1 + hydrogen atom ([H]) | 103.2
C-H: CC(=O)NC1[CH]C(C)OC1=O + hydrogen atom ([H]) | 101.9
C-H: [CH2]C(=O)NC1CC(C)OC1=O + hydrogen atom ([H]) | 98.4
C-N: acetyl radical (C[C]=O) + CC1CC([NH])C(=O)O1 | 97.2
C-H: C[C]1CC(NC(C)=O)C(=O)O1 + hydrogen atom ([H]) | 96.8
C-N: CC([NH])=O + CC1C[CH]C(=O)O1 | 92.0
C-C: CC(=O)NC1C[CH]OC1=O + methyl radical ([CH3]) | 91.3
C-C: methyl radical ([CH3]) + CC1CC(N[C]=O)C(=O)O1 | 89.7
C-H: CC(=O)N[C]1CC(C)OC1=O + hydrogen atom ([H]) | 84.8

OCCCOC(F)(F)F:

C-F: OCCCO[C](F)F + fluorine atom ([F]) | 128.4
O-H: [O]CCCOC(F)(F)F + hydrogen atom ([H]) | 105.4
C-O: [O]CCCO + F[C](F)F | 105.3
C-H: OC[CH]COC(F)(F)F + hydrogen atom ([H]) | 101.6
C-O: [CH2]CCO + [O]C(F)(F)F | 100.4
C-H: OCC[CH]OC(F)(F)F + hydrogen atom ([H]) | 99.6
C-O: hydroxyl radical ([OH]) + [CH2]CCOC(F)(F)F | 95.0
C-H: O[CH]CCOC(F)(F)F + hydrogen atom ([H]) | 94.8
C-C: [CH2]CO + [CH2]OC(F)(F)F | 92.2
C-C: [CH2]O + [CH2]COC(F)(F)F | 88.5